# Electron affinities of radicals (computed, isolated molecules, 298.15 K, from a machine-learned potential, ±2 kJ/mol)

radical: anion | electron affinity (kJ/mol)
CC(=O)COC(=O)[C](N)C(C)C: CC(=O)COC(=O)[C-](N)C(C)C | 135
CC(=O)COC(=O)C([NH])C(C)C: CC(=O)COC(=O)C([NH-])C(C)C | 163
CC(=O)COC(=O)[C](N)C(N)=O: CC(=O)COC(=O)[C-](N)C(N)=O | 177
CC(=O)[CH]OC(=O)C(N)C(C)C: CC(=O)[CH-]OC(=O)C(N)C(C)C | 197
CC(=O)COC(=O)C([NH])C(N)=O: CC(=O)COC(=O)C([NH-])C(N)=O | 198
CC(=O)COC(=O)C([NH])C=O: CC(=O)COC(=O)C([NH-])C=O | 205
CC(=O)COC(=O)[C](N)C=O: CC(=O)COC(=O)[C-](N)C=O | 211
[CH2]C(=O)COC(=O)C(N)C(C)C: [CH2-]C(=O)COC(=O)C(N)C(C)C | 222
CC(=O)[CH]OC(=O)C(N)C=O: CC(=O)[CH-]OC(=O)C(N)C=O | 231
[CH2]C(=O)COC(=O)C(N)C=O: [CH2-]C(=O)COC(=O)C(N)C=O | 241
CC(=O)[CH]OC(=O)C(N)C(N)=O: CC(=O)[CH-]OC(=O)C(N)C(N)=O | 265
[CH2]C(=O)COC(=O)C(N)C(N)=O: [CH2-]C(=O)COC(=O)C(N)C(N)=O | 277
CC(=O)COC(=O)C(N)C([NH])=O: CC(=O)COC(=O)C(N)C([NH-])=O | 338